## Calculated heats of reaction (isolated molecules, 298.15 K, ±3 kJ/mol)

reaction: type | reaction enthalpy (kJ/mol) | ΔG (kJ/mol) | log10 K
CCOCOC + C = CC + COCOC: exchange of groups with methane | 24 | 23 | -4.0
CCOCOC(F)(F)F + ClCl = CC(Cl)OCOC(F)(F)F + Cl: chlorination of a saturated carbon | -140 | -136 | 23.8
CCOCS(C)(=O)=O + ClCl = CCOC(Cl)S(C)(=O)=O + Cl: chlorination of a saturated carbon | -113 | -111 | 19.5